**Calculated proton affinities (gas phase, 298.15 K, machine-learned potential, ±0.03 eV)**

**CS(=O)(=O)c1cccc(OC(F)(F)F)c1**

ion formed: atom; proton affinity (eV)
- CS(=O)(=[OH+])c1cccc(OC(F)(F)F)c1: O; 8.415
- CS(=O)(=O)c1cccc([OH+]C(F)(F)F)c1: O; 6.924

**NC(=O)c1cccc2cc(CO)[nH]c12**

- NC(=[OH+])c1cccc2cc(CO)[nH]c12: O; 9.284

**COc1ccc(CN(C)C=O)cc1**

- COc1ccc(CN(C)C=[OH+])cc1: O; 9.443
- C[OH+]c1ccc(CN(C)C=O)cc1: O; 8.163